Relaxed molecules, calculated positions (Å). Atoms in no particular order

| atom | x (Å) | y (Å) | z (Å) |
| --- | --- | --- | --- |
| H1 | 2.422 | -2.198 | 1.272 |
| H2 | -0.749 | -1.848 | -0.729 |
| H3 | -2.826 | 2.016 | -1.030 |
| H4 | 0.927 | -2.555 | -0.738 |
| H5 | -1.839 | 2.390 | -2.423 |
| H6 | 1.204 | -2.865 | 2.355 |
| H7 | -1.373 | 0.029 | -1.647 |
| C8 | -1.256 | 3.325 | -0.662 |
| C9 | 0.854 | -0.428 | -0.113 |
| N10 | -0.821 | 4.240 | -0.105 |
| H11 | 0.460 | 1.707 | 0.128 |
| H12 | 1.890 | -1.271 | 2.675 |
| C13 | 1.557 | -1.946 | 1.887 |
| C14 | -1.795 | 2.158 | -1.358 |
| C15 | 0.092 | 0.813 | -0.366 |
| C16 | -0.996 | 0.902 | -1.129 |
| C17 | 0.264 | -1.789 | -0.363 |
| C18 | 0.480 | -1.319 | 1.047 |
| H19 | -0.416 | -1.020 | 1.575 |
| H20 | 1.921 | -0.340 | -0.276 |

Bonds of each atom but hydrogen, with their lengths:
C8: N10 1.156, C14 1.462
C9: C15 1.478, C17 1.504, C18 1.510, H20 1.083
N10: C8 1.156
C13: H1 1.091, H6 1.090, H12 1.090, C18 1.503
C14: H3 1.091, H5 1.091, C8 1.462, C16 1.506
C15: C9 1.478, H11 1.086, C16 1.332
C16: H7 1.083, C14 1.506, C15 1.332
C17: H2 1.079, H4 1.080, C9 1.504, C18 1.502
C18: C9 1.510, C13 1.503, C17 1.502, H19 1.082

Double bond: C15=C16
Triple bond: C8#N10

SMILES: C[C@@H]1C[C@H]1/C=C/CC#N

Atoms in the order of the SMILES: C13, C18, C17, C9, C15, C16, C14, C8, N10

---

| atom | x (Å) | y (Å) | z (Å) |
| --- | --- | --- | --- |
| C1 | -0.982 | -1.868 | 1.900 |
| H2 | -2.034 | -1.600 | 1.789 |
| H3 | -0.882 | -2.627 | 2.675 |
| C4 | -0.160 | 0.022 | -0.815 |
| H5 | 3.912 | 3.047 | 0.594 |
| H6 | -1.335 | 0.885 | -2.419 |
| C7 | -0.755 | -1.185 | -0.803 |
| C8 | 0.002 | 2.327 | -1.697 |
| H9 | 2.724 | 3.281 | 1.877 |
| C10 | 1.910 | 3.101 | -0.057 |
| H11 | -1.553 | -1.380 | -1.517 |
| H12 | -0.352 | 3.066 | -2.405 |
| H13 | -2.566 | -3.313 | -0.059 |
| H14 | 3.115 | 4.609 | 0.784 |
| H15 | -1.381 | -4.133 | -1.100 |
| H16 | -1.512 | -4.579 | 0.599 |
| C17 | -0.548 | 1.094 | -1.705 |
| H18 | 0.652 | 0.233 | -0.126 |
| H19 | -0.422 | -0.988 | 2.209 |
| C20 | 1.033 | 2.734 | -0.806 |
| C21 | 2.970 | 3.532 | 0.847 |
| C22 | -1.565 | -3.745 | -0.099 |
| P23 | -0.269 | -2.515 | 0.330 |

Bonds of each atom but hydrogen, with their lengths:
C1: H2 1.091, H3 1.089, H19 1.088, P23 1.842
C4: C7 1.346, C17 1.446, H18 1.086
C7: C4 1.346, H11 1.088, P23 1.814
C8: H12 1.083, C17 1.350, C20 1.422
C10: C20 1.210, C21 1.458
C17: C4 1.446, H6 1.083, C8 1.350
C20: C8 1.422, C10 1.210
C21: H5 1.089, H9 1.088, C10 1.458, H14 1.089
C22: H13 1.091, H15 1.089, H16 1.089, P23 1.838
P23: C1 1.842, C7 1.814, C22 1.838

Double bonds: C4=C7, C8=C17
Triple bond: C10#C20

SMILES: CC#C/C=C\C=C\P(C)C

Atoms in the order of the SMILES: C21, C10, C20, C8, C17, C4, C7, P23, C1, C22